Computed conformers (isolated molecules, atoms numbered as in the SMILES, hydrogens last, from a machine-learned potential, ±0.4 kJ/mol):

**CC(=O)[C@@]1([N+](=O)[O-])CCCC[C@H]1C**

conformer: shape | relative energy (kJ/mol)
1: C1-C2-C4-N5 43°; C2-C4-N5-O6 74°; C2 on C4 equatorial; N5 on C4 axial; C13 on C12 axial | 0.0
2: C1-C2-C4-N5 -61°; C2-C4-N5-O6 159°; C2 on C4 axial; N5 on C4 equatorial; C13 on C12 equatorial | 1.1
3: C1-C2-C4-N5 28°; C2-C4-N5-O6 51°; C2 on C4 axial; N5 on C4 equatorial; C13 on C12 equatorial | 3.3

**CP(C)CC(=O)OCc1ccc(Cl)cc1**

1: C1-P2-C4-C5 -57°; P2-C4-C5-O6 80°; C4-C5-O7-C8 175°; C5-O7-C8-C9 -84°; O7-C8-C9-C10 96° | 0.0
2: C1-P2-C4-C5 41°; P2-C4-C5-O6 81°; C4-C5-O7-C8 176°; C5-O7-C8-C9 -172°; O7-C8-C9-C10 91° | 7.3
3: C1-P2-C4-C5 -60°; P2-C4-C5-O6 81°; C4-C5-O7-C8 176°; C5-O7-C8-C9 -173°; O7-C8-C9-C10 -65° | 7.9
4: C1-P2-C4-C5 65°; P2-C4-C5-O6 75°; C4-C5-O7-C8 171°; C5-O7-C8-C9 -86°; O7-C8-C9-C10 90° | 8.1
5: C1-P2-C4-C5 -75°; P2-C4-C5-O6 87°; C4-C5-O7-C8 177°; C5-O7-C8-C9 88°; O7-C8-C9-C10 86° | 9.4

**CSc1ccc(C(C)C)nn1**

1: C1-S2-C3-C4 180°; C5-C6-C7-C8 118° | 0.0
2: C1-S2-C3-C4 -180°; C5-C6-C7-C8 -62° | 0.0
3: C1-S2-C3-C4 180°; C5-C6-C7-C8 -150° | 0.9
4: C1-S2-C3-C4 180°; C5-C6-C7-C8 -158° | 1.2
5: C1-S2-C3-C4 -179°; C5-C6-C7-C8 -35° | 1.3

**CC(=O)C[C@@H](O)/C=C\CC(=O)O**

1: C1-C2-C4-C5 171°; C2-C4-C5-O6 60°; C4-C5-O6-H19 -61°; C4-C5-C7-C8 173°; C7-C8-C9-C10 104°; hydrogen bond O6-H···O3 2.00 Å; hydrogen bond O12-H···O6 1.79 Å | 0.0
2: C1-C2-C4-C5 163°; C2-C4-C5-O6 169°; C4-C5-O6-H19 -173°; C4-C5-C7-C8 129°; C7-C8-C9-C10 71°; hydrogen bond O6-H···O11 2.19 Å | 1.8
3: C1-C2-C4-C5 169°; C2-C4-C5-O6 60°; C4-C5-O6-H19 -60°; C4-C5-C7-C8 -119°; C7-C8-C9-C10 85°; hydrogen bond O6-H···O3 1.95 Å; hydrogen bond O12-H···O6 1.76 Å | 2.1
4: C1-C2-C4-C5 174°; C2-C4-C5-O6 58°; C4-C5-O6-H19 -62°; C4-C5-C7-C8 -100°; C7-C8-C9-C10 -96°; hydrogen bond O6-H···O3 1.99 Å; hydrogen bond O12-H···O6 1.79 Å | 5.6
5: C1-C2-C4-C5 174°; C2-C4-C5-O6 61°; C4-C5-O6-H19 -63°; C4-C5-C7-C8 93°; C7-C8-C9-C10 -110°; hydrogen bond O6-H···O3 2.08 Å | 6.3

**CC[C@@](O)(S)C#N**

1: C1-C2-C3-O4 59°; C2-C3-O4-H13 173°; C2-C3-S5-H14 -57° | 0.0
2: C1-C2-C3-O4 175°; C2-C3-O4-H13 173°; C2-C3-S5-H14 -57° | 0.2
3: C1-C2-C3-O4 57°; C2-C3-O4-H13 74°; C2-C3-S5-H14 175° | 2.8
4: C1-C2-C3-O4 174°; C2-C3-O4-H13 71°; C2-C3-S5-H14 178° | 3.3
5: C1-C2-C3-O4 -62°; C2-C3-O4-H13 78°; C2-C3-S5-H14 170° | 5.5

**CS(=O)(=O)C/C=C/CS**

1: C1-S2-C5-C6 -67°; S2-C5-C6-C7 114°; C6-C7-C8-S9 116°; C7-C8-S9-H19 -63° | 0.0
2: C1-S2-C5-C6 -63°; S2-C5-C6-C7 120°; C6-C7-C8-S9 -116°; C7-C8-S9-H19 59° | 1.3
3: C1-S2-C5-C6 -64°; S2-C5-C6-C7 115°; C6-C7-C8-S9 113°; C7-C8-S9-H19 69° | 2.8
4: C1-S2-C5-C6 -63°; S2-C5-C6-C7 119°; C6-C7-C8-S9 112°; C7-C8-S9-H19 165° | 4.4
5: C1-S2-C5-C6 -63°; S2-C5-C6-C7 119°; C6-C7-C8-S9 -111°; C7-C8-S9-H19 -66° | 5.8